Bond dissociation enthalpies (computed, gas phase, 298.15 K, machine-learned potential, ±1.9 kJ/mol)

**C#Cc1cc(CC)on1**

{"bond": "C-C", "radicals_formed": "[C]#C + CCc1c[c]no1", "bond_dissociation_enthalpy_kj_per_mol": 591.2}
{"bond": "C-H", "radicals_formed": "[C]#Cc1cc(CC)on1 + hydrogen atom ([H])", "bond_dissociation_enthalpy_kj_per_mol": 560.9}
{"bond": "C-H", "radicals_formed": "C#Cc1[c]c(CC)on1 + hydrogen atom ([H])", "bond_dissociation_enthalpy_kj_per_mol": 510.4}
{"bond": "C-C", "radicals_formed": "C#Cc1c[c]on1 + ethyl radical ([CH2]C)", "bond_dissociation_enthalpy_kj_per_mol": 467.5}
{"bond": "C-H", "radicals_formed": "C#Cc1cc(C[CH2])on1 + hydrogen atom ([H])", "bond_dissociation_enthalpy_kj_per_mol": 428.4}
{"bond": "C-H", "radicals_formed": "C#Cc1cc([CH]C)on1 + hydrogen atom ([H])", "bond_dissociation_enthalpy_kj_per_mol": 363.5}
{"bond": "C-C", "radicals_formed": "C#Cc1cc([CH2])on1 + methyl radical ([CH3])", "bond_dissociation_enthalpy_kj_per_mol": 326.1}

**C#Cc1cc(Cl)no1**

{"bond": "C-C", "radicals_formed": "[C]#C + Clc1c[c]on1", "bond_dissociation_enthalpy_kj_per_mol": 602.3}
{"bond": "C-H", "radicals_formed": "[C]#Cc1cc(Cl)no1 + hydrogen atom ([H])", "bond_dissociation_enthalpy_kj_per_mol": 553.5}
{"bond": "C-H", "radicals_formed": "C#Cc1[c]c(Cl)no1 + hydrogen atom ([H])", "bond_dissociation_enthalpy_kj_per_mol": 515.3}
{"bond": "C-Cl", "radicals_formed": "C#Cc1c[c]no1 + chlorine atom ([Cl])", "bond_dissociation_enthalpy_kj_per_mol": 409.1}

**C#Cc1cc(F)no1**

{"bond": "C-C", "radicals_formed": "[C]#C + Fc1c[c]on1", "bond_dissociation_enthalpy_kj_per_mol": 603.0}
{"bond": "C-H", "radicals_formed": "[C]#Cc1cc(F)no1 + hydrogen atom ([H])", "bond_dissociation_enthalpy_kj_per_mol": 554.1}
{"bond": "C-F", "radicals_formed": "C#Cc1c[c]no1 + fluorine atom ([F])", "bond_dissociation_enthalpy_kj_per_mol": 532.2}
{"bond": "C-H", "radicals_formed": "C#Cc1[c]c(F)no1 + hydrogen atom ([H])", "bond_dissociation_enthalpy_kj_per_mol": 516.2}

**C#Cc1cc(F)on1**

{"bond": "C-C", "radicals_formed": "[C]#C + Fc1c[c]no1", "bond_dissociation_enthalpy_kj_per_mol": 589.9}
{"bond": "C-H", "radicals_formed": "[C]#Cc1cc(F)on1 + hydrogen atom ([H])", "bond_dissociation_enthalpy_kj_per_mol": 562.0}
{"bond": "C-F", "radicals_formed": "C#Cc1c[c]on1 + fluorine atom ([F])", "bond_dissociation_enthalpy_kj_per_mol": 539.6}
{"bond": "C-H", "radicals_formed": "C#Cc1[c]c(F)on1 + hydrogen atom ([H])", "bond_dissociation_enthalpy_kj_per_mol": 517.8}